Computed bonds broken and formed (gas phase, 298.15 K, bond dissociation enthalpies in kcal/mol, ±0.5 kcal/mol):

CCn1cncn1 + O → CC(O)n1cncn1 + [H][H]: ΔH 15.6 kcal/mol
  broken: C-H in CCn1cncn1 93.6, O-H in O 118.6
  formed: C-O in CC(O)n1cncn1 92.5, H-H in [H][H] 104.1